## Geometry, computed (isolated molecules, Å, at the energy minimum)

### CC(C)COC(=O)OCc1ccncc1, C11H15NO3

Rotational constants (GHz): 0.972, 0.327, 0.290

30
CC(C)COC(=O)OCc1ccncc1 C11H15NO3
H -1.1370 -1.8115 2.2222
C 0.6469 -3.0118 2.1041
H 0.8547 4.6232 -0.2861
C -0.5052 -2.4231 1.5942
H -1.5040 2.7098 -0.0063
H -2.5083 -2.6838 -1.0629
C -0.7460 2.4655 -0.7481
C -2.0376 -1.9972 -0.3649
H 1.8663 -4.5352 -0.4841
C -1.4758 0.2646 -0.4865
H 0.6561 1.7258 0.6592
H 0.9121 -2.8776 3.1448
C 1.1769 -3.9302 0.0902
H -2.7518 -1.6909 0.3951
H 1.5212 1.1658 -1.6284
O -1.6445 0.4043 0.6977
C -0.8187 -2.6166 0.2544
H -0.1480 -3.5659 -1.5604
H 0.1431 4.0853 1.2390
H 1.8712 3.8859 0.9483
H 1.7194 2.8876 -1.9612
O -1.0669 1.1930 -1.3420
C 0.6413 2.4754 -0.1349
C 1.7050 2.1356 -1.1695
N 1.4847 -3.7555 1.3789
O -1.6817 -0.8624 -1.1748
H 2.6926 2.1141 -0.7101
C 0.0486 -3.3897 -0.5115
C 0.8886 3.8467 0.4807
H -0.8031 3.1687 -1.5774

### CCCOC(=O)OCC(F)(F)F, C6H9F3O3

Rotational constants (GHz): 1.815, 0.454, 0.424

21
CCCOC(=O)OCC(F)(F)F C6H9F3O3
H -0.4340 1.5753 3.3315
C 0.5422 -0.8621 -0.2610
O 0.8540 -0.4187 0.9452
O -0.3568 -1.6024 -0.5532
O 1.4412 -0.3426 -1.1208
H -0.2713 1.9029 1.6091
H 0.5949 -1.5407 -2.5854
C -0.0400 -0.8463 1.9974
C 1.2344 -0.6687 -2.4816
F 1.3556 1.5886 -3.1544
F -0.5869 0.8197 -2.6447
C -1.2681 0.0348 2.0608
H 2.2080 -0.8420 -2.9300
H -1.8343 2.0969 2.3977
F 0.3800 0.1852 -4.4705
C -0.9336 1.4874 2.3665
H -1.8083 -0.0494 1.1175
H 0.5589 -0.7558 2.9004
H -0.3017 -1.8878 1.8294
H -1.9207 -0.3745 2.8346
C 0.5868 0.5003 -3.1884